Calculated positions (Å), a relaxed molecule. Atoms in no particular order

21
C8H10O3
C -0.189 -1.079 2.121
H -0.045 -0.648 3.112
H -0.048 3.039 -2.191
C -1.005 0.577 -1.302
H 1.042 0.132 -1.988
H 1.595 2.451 -2.770
C -0.988 -0.467 -0.207
O -1.133 -2.114 2.287
C 1.116 -1.575 1.649
H -1.643 0.412 1.596
C 2.184 -1.957 1.242
H -1.526 1.473 -0.963
H 3.125 -2.304 0.896
O 1.058 1.877 -0.795
H -1.515 0.155 -2.168
H 0.000 0.854 1.144
C 0.407 0.952 -1.670
C 0.740 2.300 -2.125
H -1.297 -2.461 1.402
O -1.176 -1.640 -0.461
C -0.704 0.022 1.193

SMILES: C#C[C@H](O)CC(=O)C[C@H]1CO1